Electron affinities of radicals (calculated, isolated molecules, 298.15 K, ±0.5 kcal/mol)

radical	anion	electron affinity (kcal/mol)
[CH2]S(=O)CCC(F)(F)F	[CH2-]S(=O)CCC(F)(F)F	48.3
CS(=O)[CH]CC(F)(F)F	CS(=O)[CH-]CC(F)(F)F	45.9